Calculated positions (nm) and forces (kJ/mol/nm, ±9), a distorted molecule. Atoms in the order of the SMILES, hydrogens last

## Nc1ccc([C@H]2N[C@H]2c2ccc(F)cc2)cc1

Energy above the relaxed shape: 275.2 kJ/mol

N1: at (0.1107, -0.4209, -0.0959); force (-575, 1695, -635)
C2: at (0.0588, -0.2883, -0.1138); force (186, 48, 215)
C3: at (-0.0592, -0.2563, -0.0518); force (-4592, 2039, 350)
C4: at (-0.1362, -0.1305, -0.0719); force (9594, -2168, -3292)
C5: at (-0.0556, -0.0350, -0.1461); force (-7883, 1807, 3167)
C6: at (-0.1150, 0.1059, -0.1677); force (-457, -2359, 888)
N7: at (-0.2341, 0.1382, -0.0824); force (-355, 1553, -1086)
C8: at (-0.1065, 0.2132, -0.0725); force (452, -5396, 5011)
C9: at (-0.0329, 0.1771, 0.0615); force (2037, 4059, -1540)
C10: at (-0.0871, 0.1155, 0.1718); force (-1702, -1285, -1086)
C11: at (-0.0168, 0.0927, 0.2870); force (610, -191, 780)
C12: at (0.1120, 0.1438, 0.3016); force (-2135, -426, -663)
F13: at (0.1761, 0.1264, 0.4131); force (973, -494, 1649)
C14: at (0.1662, 0.2158, 0.2035); force (1905, 2707, -3838)
C15: at (0.0941, 0.2444, 0.0782); force (-1152, -3522, 3767)
C16: at (0.0570, -0.0672, -0.1981); force (5185, 2274, -3796)
C17: at (0.1206, -0.1842, -0.1879); force (-1363, -3453, 1960)
H18: at (0.0756, -0.4570, -0.0080); force (666, -138, -187)
H19: at (0.2102, -0.4147, -0.1080); force (264, -646, 494)
H20: at (-0.1247, -0.3238, 0.0050); force (976, -455, -130)
H21: at (-0.2200, -0.1112, -0.0282); force (-4716, 1052, 2340)
H22: at (-0.1169, 0.1372, -0.2657); force (-195, 480, -2131)
H23: at (-0.3036, 0.2031, -0.1280); force (962, -1208, 175)
H24: at (-0.0964, 0.3048, -0.1058); force (251, 4310, -1345)
H25: at (-0.1878, 0.0741, 0.1522); force (597, 174, 600)
H26: at (-0.0525, 0.0321, 0.3681); force (-462, -38, 140)
H27: at (0.2723, 0.2561, 0.2119); force (-1538, -498, 107)
H28: at (0.1414, 0.2997, 0.0051); force (721, 1005, -1406)
H29: at (0.1090, 0.0123, -0.2604); force (-522, -881, 809)
H30: at (0.2129, -0.2074, -0.2244); force (2269, -45, -1318)